**Computed electron affinities of radicals (gas phase, 298.15 K, machine-learned potential, ±0.019 eV)**

radical,anion,electron affinity (eV)
CC(C)C(Cl)C[O],CC(C)C(Cl)C[O-],2.350